Calculated geometry (gas phase, Å, at the energy minimum):

17
C5H8O4
H -1.56 -0.36 1.50
O -0.36 0.74 0.22
O -1.94 1.87 1.38
C -1.04 1.86 0.58
H 0.54 3.20 0.10
O 0.61 -2.04 -1.74
H 2.64 -2.73 -0.53
H -0.56 2.86 -1.23
H 0.05 -2.82 -1.66
H -1.09 3.92 0.10
C -0.51 3.05 -0.16
O 1.91 -2.65 0.09
H 1.53 -0.72 -0.58
C 1.03 -1.68 -0.44
H -0.41 -2.48 1.02
C -0.74 -0.44 0.82
C -0.10 -1.57 0.53
SMILES: CC(=O)O/C=C\C(O)O

29
C12H11F3O3
C 2.36 -4.14 1.40
H -3.03 0.84 1.39
C 0.33 -1.47 -0.30
F 2.47 -4.99 0.36
H 0.29 -0.97 -1.26
C -0.63 3.79 -2.35
C -0.89 1.30 0.18
H -0.18 5.73 -1.62
C -1.05 1.96 -0.96
C -0.57 -1.11 0.70
H -1.22 -1.48 2.70
C -1.58 -0.01 0.42
O -2.45 0.08 1.53
O -0.40 3.16 -1.16
H 1.96 -2.75 -0.86
F 2.11 -4.88 2.48
H 0.46 -3.25 3.12
C 1.31 -3.10 1.16
O -1.36 3.37 -3.20
H -2.14 -0.29 -0.48
C -0.52 -1.75 1.93
H 0.01 5.53 -3.38
C 0.42 -2.75 2.16
H -0.25 1.68 0.96
F 3.57 -3.59 1.57
C 0.16 5.07 -2.41
H 1.21 4.86 -2.24
C 1.27 -2.46 -0.08
H -1.68 1.64 -1.78
SMILES: CC(=O)O/C=C/[C@H](O)c1ccc(C(F)(F)F)cc1

29
C12H11F3O3
H -0.07 1.10 -0.32
H 0.82 1.60 -2.57
F 2.30 0.98 -4.49
O -0.26 2.30 4.29
O -0.88 0.98 2.57
H 0.98 0.61 3.43
F 2.38 -1.13 -4.94
C 0.72 0.58 -2.24
H -2.48 3.53 3.87
H 1.45 -1.31 1.98
H -1.40 -0.76 0.94
H -2.39 3.05 2.16
C 1.10 -0.46 -3.08
H 0.36 -3.08 -1.07
C -2.36 2.69 3.19
H -3.17 1.98 3.31
C -0.45 -1.29 0.84
C 0.22 0.29 -0.98
C 0.47 -2.06 -1.40
H 1.27 -2.59 -3.32
O -0.64 -2.69 0.98
F 0.59 -0.01 -5.33
C 0.29 0.26 2.68
C 0.97 -1.78 -2.66
C 0.09 -1.03 -0.55
C 0.51 -0.78 1.88
C -1.06 2.01 3.45
H -0.94 -2.85 1.88
C 1.60 -0.16 -4.46
SMILES: CC(=O)O/C=C\[C@H](O)c1ccc(C(F)(F)F)cc1

26
C11H11FO3
H 1.40 0.02 0.23
O 1.57 1.77 1.32
O 0.39 -2.03 1.09
H -1.94 0.71 -3.14
C -1.38 1.30 -2.43
C -0.20 0.18 1.62
C -0.35 -1.12 1.83
C 0.27 -3.35 1.45
H 0.99 -5.24 0.83
H -0.82 0.86 2.19
H -0.71 -0.36 -1.26
F -2.01 3.26 -3.56
C -1.34 2.68 -2.55
C 0.04 1.49 -0.48
H 1.99 1.34 2.07
H 2.14 -3.90 0.62
H -1.04 -1.55 2.53
H 0.79 -4.05 -0.49
C 0.77 0.81 0.66
C 0.06 2.87 -0.63
C -0.63 3.48 -1.67
O -0.41 -3.73 2.36
H -0.63 4.55 -1.81
C -0.68 0.71 -1.38
C 1.10 -4.20 0.54
H 0.62 3.48 0.07
SMILES: CC(=O)O/C=C\[C@H](O)c1ccc(F)cc1

26
C11H12O3
C -3.30 -1.93 -1.32
C -3.43 0.32 -0.47
C 0.87 -0.46 0.06
C -3.98 -0.72 -1.22
C 1.59 0.46 0.69
H -4.93 -0.58 -1.72
O 0.13 -2.62 0.82
H 4.81 3.50 0.42
H 1.47 0.73 1.73
H 5.01 1.99 -0.50
O 3.12 2.27 1.91
H -3.73 -2.74 -1.90
H -3.95 1.26 -0.38
H 1.03 -2.68 1.14
C 3.29 2.07 0.73
H -1.56 -3.06 -0.74
H 3.80 3.16 -1.02
C -1.53 -1.08 0.08
H 1.04 -0.68 -0.98
C -2.21 0.13 0.18
H -0.30 -0.84 1.79
C 4.29 2.73 -0.15
H -1.78 0.94 0.76
O 2.56 1.16 0.01
C -0.20 -1.23 0.77
C -2.09 -2.11 -0.68
SMILES: CC(=O)O/C=C/[C@H](O)c1ccccc1

25
C10H11NO3
H -2.33 2.30 -3.89
C -1.94 1.12 -2.14
N -0.37 2.54 -3.30
C 2.11 -0.59 3.60
C 0.55 2.18 -2.40
C 0.30 1.30 -1.35
C 0.53 -1.85 0.58
H 1.09 1.05 -0.66
C -1.59 2.00 -3.15
H -0.67 -2.09 -1.09
H -0.97 0.28 0.86
H 1.10 -2.76 0.47
H 2.92 -0.96 4.23
H -2.94 0.72 -2.07
C -1.25 -0.21 -0.08
O 0.88 -1.07 1.67
C 1.87 -1.55 2.48
O 2.43 -2.59 2.30
H -2.79 -1.17 0.59
C -0.44 -1.46 -0.24
C -0.97 0.75 -1.21
O -2.64 -0.50 -0.09
H 2.37 0.39 3.20
H 1.20 -0.47 4.19
H 1.53 2.62 -2.52
SMILES: CC(=O)O/C=C\[C@H](O)c1ccncc1